# Geometry of C1C[C@H]2NCNC[C@H]2N1, C6H13N3, computed (gas phase, Å, at the energy minimum)

Rotational constants (GHz): 2.974, 1.500, 1.175

22
C6H13N3
C -0.7657 -0.6205 2.0709
C 0.1557 0.4889 1.5777
C -0.4536 0.8273 0.2205
N 0.3722 1.6769 -0.6304
C 1.4256 0.9541 -1.3324
N 1.0299 -0.2666 -2.0128
C 0.3954 -1.1788 -1.0680
C -0.7986 -0.5699 -0.3295
N -1.1275 -1.3787 0.8531
H -1.6471 -0.1808 2.5469
H -0.2849 -1.2730 2.7981
H 1.1746 0.1198 1.4565
H 0.1836 1.3476 2.2439
H -1.3877 1.3643 0.4037
H -0.2190 2.1355 -1.3110
H 1.8772 1.6356 -2.0504
H 2.1914 0.6777 -0.6058
H 0.3927 -0.0470 -2.7702
H 0.0890 -2.0912 -1.5789
H 1.1470 -1.4692 -0.3309
H -1.6490 -0.5158 -1.0147
H -2.1013 -1.6363 0.8640